# Reaction enthalpies from bond strengths, computed (gas phase, 298.15 K, bond dissociation enthalpies in kJ/mol, from a machine-learned potential, ±2 kJ/mol)

CC(C)(C)C(CCO)C(=O)NCF + Cl (hydrogen chloride) → CC(C)(C)C(C(=O)NCF)C(Cl)CO + [H][H] (hydrogen); broken C-H in CC(C)(C)C(CCO)C(=O)NCF 415.0, Cl-H in Cl (hydrogen chloride) 431.1; formed C-Cl in CC(C)(C)C(C(=O)NCF)C(Cl)CO 343.3, H-H in [H][H] (hydrogen) 435.4; ΔH 846.1 - 778.7 = 67.4 kJ/mol